Calculated positions (Å) and forces (eV/Å, ±0.009), distorted molecules. Atoms in the order of the SMILES, hydrogens last

O[C@@H](Cl)/C=C/CCl

Energy above the relaxed shape: 0.17 eV

atom x y z Fx Fy Fz
O1 -1.16 0.65 1.75 0.01 0.03 -0.04
C2 -0.71 -0.61 1.43 0.01 -0.14 0.02
Cl3 -2.10 -1.78 1.27 0.01 0.01 0.01
C4 0.04 -0.60 0.14 0.89 -2.28 -0.77
C5 0.25 0.51 -0.57 0.06 -0.10 -0.08
C6 0.98 0.48 -1.86 0.00 0.05 -0.04
Cl7 2.46 1.50 -1.77 0.00 0.00 0.01
H8 -1.60 0.61 2.60 0.00 -0.01 0.01
H9 -0.11 -1.05 2.23 -0.01 0.01 -0.02
H10 0.44 -1.66 -0.22 -0.95 2.47 0.86
H11 -0.12 1.46 -0.22 -0.01 -0.01 0.02
H12 1.30 -0.52 -2.13 0.00 -0.01 0.01
H13 0.38 0.91 -2.67 0.00 0.00 0.02

Nc1ccc(/C=C/C=C\S)cc1

Energy above the relaxed shape: 0.47 eV

atom x y z Fx Fy Fz
N1 -0.87 -4.44 -0.88 -0.67 0.42 1.15
C2 -0.63 -3.14 -0.46 -0.44 1.71 1.65
C3 -1.04 -2.71 0.86 0.83 0.92 -2.26
C4 -0.91 -1.37 1.24 0.72 -0.22 -0.95
C5 -0.29 -0.40 0.35 -1.66 -1.25 3.59
C6 -0.17 0.94 0.90 0.27 -0.23 -1.22
C7 0.41 1.95 0.23 0.35 1.66 -0.14
C8 0.50 3.32 0.76 -0.33 -1.47 0.82
C9 1.15 4.35 0.19 -0.98 0.46 0.79
S10 1.86 4.28 -1.38 0.36 0.35 -0.37
C11 0.12 -0.88 -0.85 0.48 2.41 -0.93
C12 -0.08 -2.13 -1.28 -0.03 -3.71 -1.38
H13 -0.25 -4.74 -1.58 0.86 -0.58 -1.08
H14 -0.92 -5.11 -0.11 0.01 0.20 -0.30
H15 -1.50 -3.41 1.48 -0.57 -0.84 0.99
H16 -1.25 -1.09 2.24 0.08 0.13 -0.32
H17 -0.60 1.13 1.86 -0.18 -0.04 0.54
H18 0.82 1.80 -0.76 0.00 -0.14 0.08
H19 0.04 3.45 1.76 0.43 0.20 -0.77
H20 1.08 5.30 0.71 0.36 -0.18 -0.37
H21 1.97 5.61 -1.51 0.07 -0.22 -0.10
H22 0.52 -0.15 -1.54 0.27 -0.04 -0.23
H23 0.25 -2.45 -2.30 -0.26 0.47 0.81

C(/C=C\c1cccs1)=C/Cc1ccccc1

Energy above the relaxed shape: 6.86 eV

atom x y z Fx Fy Fz
C1 -0.64 1.19 -0.05 -3.30 -1.93 -4.03
C2 0.15 1.34 1.08 0.07 -1.87 3.24
C3 1.18 2.13 1.31 -1.20 2.05 -5.77
C4 1.71 3.15 0.31 -1.56 -2.87 2.93
C5 2.60 4.03 0.83 1.75 1.42 -4.23
C6 3.17 4.75 -0.26 -1.38 3.09 -4.27
C7 2.37 4.51 -1.57 3.69 1.11 4.58
S8 1.35 3.21 -1.38 -0.03 0.14 1.23
C9 -1.59 0.13 -0.22 -0.52 3.41 -1.60
C10 -2.05 -0.97 0.73 7.57 3.83 2.53
C11 -1.60 -2.15 0.13 2.30 -7.74 -0.82
C12 -0.14 -2.54 -0.10 -5.62 4.72 1.49
C13 0.20 -3.74 -0.62 9.83 5.73 0.53
C14 -0.50 -4.73 -0.77 -12.20 -5.86 -1.60
C15 -2.07 -4.47 -0.66 1.15 0.37 3.19
C16 -2.62 -3.30 0.00 11.62 -0.25 -3.92
H17 -0.48 1.88 -1.00 -0.61 -1.56 2.25
H18 -0.06 0.67 1.96 -0.04 0.56 -1.15
H19 1.70 2.02 2.14 2.20 -0.11 3.68
H20 3.11 4.11 1.74 -0.09 -0.42 1.68
H21 3.90 5.73 -0.28 -1.86 -2.85 0.44
H22 2.47 5.12 -2.43 0.10 0.16 -0.80
H23 -2.28 0.17 -1.19 1.87 -0.08 1.97
H24 -3.02 -0.99 0.86 -5.05 0.31 1.00
H25 -1.40 -0.77 1.81 -2.19 -0.61 -2.71
H26 0.53 -1.70 0.16 0.10 -0.82 -0.52
H27 1.32 -3.83 -0.84 -1.32 -0.03 0.43
H28 -0.35 -5.70 -1.15 0.98 -0.82 -0.35
H29 -2.77 -5.32 -0.59 0.51 -0.05 -0.77
H30 -3.52 -3.11 0.20 -6.78 0.94 1.38

CC(=O)OCC[C@@H](Cl)C1CC1

Energy above the relaxed shape: 1.48 eV

atom x y z Fx Fy Fz
C1 0.57 -1.18 -3.41 -2.24 -1.47 3.93
C2 0.69 -1.66 -1.91 7.21 0.03 -0.32
O3 1.85 -1.91 -1.34 -4.87 0.92 -2.41
O4 -0.42 -1.72 -1.30 -1.76 -0.35 2.36
C5 -0.33 -2.09 0.18 0.43 -0.12 -2.32
C6 0.09 -0.96 0.99 0.61 0.87 2.84
C7 -0.77 0.28 0.97 -0.15 0.24 0.42
Cl8 -2.43 -0.11 1.54 -0.20 -0.15 0.02
C9 -0.24 1.42 1.81 -0.18 1.72 -3.81
C10 -0.69 2.84 1.41 3.74 -1.57 2.78
C11 0.75 2.36 1.05 -1.55 0.38 4.14
H12 0.18 -0.17 -3.33 -0.31 0.00 -0.61
H13 1.48 -1.26 -3.83 2.79 0.10 -1.28
H14 -0.08 -1.95 -3.82 -0.43 0.64 -0.48
H15 -1.31 -2.38 0.34 -1.87 -0.45 0.55
H16 0.31 -2.94 0.27 0.50 -0.30 -0.08
H17 1.10 -0.66 0.74 0.09 -0.10 0.00
H18 0.10 -1.29 2.10 0.16 0.18 -1.65
H19 -0.90 0.61 -0.04 -0.14 0.29 -0.57
H20 -0.12 1.24 2.80 0.51 -0.48 2.44
H21 -1.28 2.92 0.62 -2.58 0.35 -2.85
H22 -0.80 3.56 2.22 0.09 -0.16 -0.27
H23 1.57 2.75 1.69 -0.54 -0.36 -1.06
H24 0.90 2.07 0.07 0.66 -0.21 -1.76

S[C@@H]1C[C@H]1/C=C\c1ccncc1

Energy above the relaxed shape: 1.56 eV

atom x y z Fx Fy Fz
S1 2.38 -2.06 1.34 0.47 -1.30 1.03
C2 0.64 -2.19 1.57 0.54 -1.14 -4.43
C3 -0.16 -3.10 0.57 -1.41 3.14 2.39
C4 -0.09 -1.57 0.42 -1.35 1.61 -1.10
C5 -1.35 -0.70 0.70 1.97 -5.87 1.33
C6 -1.66 0.48 0.35 2.78 4.39 -2.79
C7 -0.66 1.38 -0.41 -2.07 1.47 -0.51
C8 -1.15 2.41 -1.36 -1.70 -5.01 3.44
C9 -0.23 3.11 -2.02 -4.59 3.93 -3.10
N10 1.01 3.15 -1.82 4.29 0.02 0.22
C11 1.49 2.31 -0.93 1.86 -0.66 0.90
C12 0.70 1.42 -0.18 0.10 0.49 -0.98
H13 2.69 -3.27 1.93 0.00 1.04 -0.48
H14 0.19 -2.05 2.46 -0.96 0.37 3.04
H15 0.32 -3.59 -0.19 0.95 -1.35 -1.10
H16 -1.15 -3.40 0.95 0.76 -0.37 -0.31
H17 0.49 -1.21 -0.45 -0.18 -0.39 0.88
H18 -2.05 -1.28 1.26 -0.50 -0.07 0.27
H19 -2.57 0.91 0.58 -1.65 0.69 0.40
H20 -2.24 2.34 -1.47 0.75 0.77 -0.53
H21 -0.68 3.90 -2.72 0.86 -1.08 0.61
H22 2.61 2.33 -0.79 -1.45 -0.07 -0.01
H23 1.16 0.77 0.51 0.51 -0.63 0.81

Nc1ccc(/C=C/C=C/C(F)(F)F)cc1

Energy above the relaxed shape: 9.76 eV

atom x y z Fx Fy Fz
N1 1.78 -1.59 -4.47 0.99 -5.33 3.38
C2 1.22 -1.07 -3.42 4.43 -4.07 4.54
C3 1.64 -1.46 -2.07 3.65 -3.09 -3.46
C4 1.02 -0.88 -1.08 5.44 -4.16 6.79
C5 0.07 -0.02 -1.22 -3.41 2.60 11.46
C6 -0.74 0.55 0.18 1.87 -0.99 -12.41
C7 -0.46 0.43 1.34 9.06 -8.32 6.92
C8 -1.14 0.73 2.41 -0.32 0.86 11.40
C9 -0.87 0.55 3.90 0.96 -0.09 -2.29
C10 -1.77 1.27 5.15 5.21 -2.79 -9.42
F11 -2.31 0.16 5.58 -1.41 1.12 3.18
F12 -2.59 2.07 4.45 -1.01 0.56 2.36
F13 -0.78 1.94 5.76 -2.21 -0.07 2.00
C14 -0.44 0.32 -2.29 -1.28 0.77 -10.18
C15 0.28 -0.27 -3.53 -10.14 8.49 0.76
H16 1.66 -1.11 -5.20 -1.01 4.51 -7.64
H17 2.63 -2.00 -4.39 2.59 -1.26 0.26
H18 2.57 -2.29 -2.02 -2.77 2.41 0.22
H19 1.43 -1.17 0.07 -1.29 0.87 -3.15
H20 -1.45 1.23 0.04 -3.52 2.76 -1.83
H21 0.41 -0.45 1.57 -1.70 2.41 -0.42
H22 -1.89 1.40 2.28 -2.69 1.91 -0.28
H23 0.03 -0.09 4.46 -2.32 1.54 -2.09
H24 -1.32 0.94 -2.29 -0.11 0.24 -0.79
H25 -0.20 0.13 -4.47 1.00 -0.88 0.68

C=C[C@@H](C#N)O/C=C\c1ccc(C#N)cc1

Energy above the relaxed shape: 0.84 eV

atom x y z Fx Fy Fz
C1 -0.77 -2.63 3.78 0.03 0.00 -0.04
C2 -0.40 -2.58 2.51 0.28 -0.13 0.10
C3 -1.31 -2.23 1.36 3.59 -0.91 -1.09
C4 -2.58 -1.96 1.77 -12.72 2.79 4.26
N5 -3.75 -1.70 2.17 8.36 -1.88 -2.88
O6 -0.79 -1.16 0.58 0.31 0.23 -0.26
C7 -0.67 0.03 1.24 -0.01 0.00 0.02
C8 -0.14 1.12 0.68 0.01 0.02 -0.02
C9 0.42 1.32 -0.65 -0.01 0.01 0.04
C10 0.96 2.57 -0.96 0.02 0.02 -0.02
C11 1.50 2.84 -2.20 -0.02 -0.04 0.01
C12 1.52 1.84 -3.18 0.01 0.04 0.02
C13 2.07 2.11 -4.47 0.02 0.00 -0.03
N14 2.52 2.33 -5.52 -0.01 -0.01 0.04
C15 0.99 0.58 -2.89 -0.01 -0.02 -0.01
C16 0.44 0.32 -1.64 0.00 -0.02 -0.02
H17 -1.79 -2.42 4.09 -0.03 -0.01 0.00
H18 -0.06 -2.90 4.55 0.00 0.01 -0.02
H19 0.62 -2.80 2.21 0.00 0.00 0.02
H20 -1.36 -3.07 0.66 0.19 -0.11 -0.08
H21 -1.05 0.05 2.25 0.00 0.00 0.00
H22 -0.13 1.99 1.33 0.00 -0.02 0.00
H23 0.94 3.35 -0.21 0.00 -0.01 -0.01
H24 1.91 3.81 -2.43 0.01 0.01 0.00
H25 1.00 -0.19 -3.65 0.00 0.00 0.00
H26 0.03 -0.65 -1.43 0.00 0.00 0.00

CC(=O)NCCCO

Energy above the relaxed shape: 0.39 eV

atom x y z Fx Fy Fz
C1 -0.86 2.20 -1.92 1.61 0.84 -0.81
C2 -1.32 1.34 -0.84 -1.08 -1.93 0.69
O3 -2.47 1.43 -0.41 0.12 0.22 0.27
N4 -0.48 0.35 -0.41 -1.66 0.59 0.55
C5 -0.85 -0.59 0.66 0.06 1.63 -0.75
C6 0.31 -0.82 1.60 1.59 0.46 0.65
C7 1.50 -1.64 1.02 -2.63 -1.13 -1.36
O8 2.04 -0.96 -0.09 -2.07 2.01 1.33
H9 -1.05 3.23 -1.62 -0.06 0.00 -0.23
H10 0.24 2.09 -2.07 -0.58 0.14 -0.08
H11 -1.36 1.99 -2.87 0.01 -0.01 0.45
H12 0.41 0.29 -0.79 1.75 -0.18 -0.65
H13 -1.69 -0.06 1.14 0.30 -0.71 0.08
H14 -1.17 -1.51 0.20 -0.31 -0.47 0.07
H15 0.74 0.16 1.97 -0.58 -0.79 -0.40
H16 -0.05 -1.35 2.47 0.00 -0.13 0.15
H17 2.23 -1.89 1.76 0.57 0.13 0.60
H18 1.05 -2.62 0.63 0.59 1.04 0.66
H19 2.72 -1.45 -0.44 2.36 -1.71 -1.22